**Tautomeric equilibria, calculated (gas phase, 298.15 K, machine-learned potential, ±0.4 kcal/mol)**

| tautomer A | tautomer B | ΔH (A to B) (kcal/mol) | ΔG (A to B) (kcal/mol) | B at equilibrium (%) |
| --- | --- | --- | --- | --- |
| C=CCOCC(=C)O | C=CCOCC(C)=O | -9.7 | -10.8 | >99 |
| C=CCOC=C(C)O | C=CCOCC(C)=O | -7.1 | -7.6 | >99 |
| N=C(O)PCc1cccs1 | NC(=O)PCc1cccs1 | -12.8 | -13.1 | >99 |